## Computed effects of one substituent (gas phase, 298.15 K, from a machine-learned potential, ±0.6 kcal/mol)

### Bond dissociation enthalpy

| substituent | molecule | product | bond dissociation enthalpy (kcal/mol) |
| --- | --- | --- | --- |
| bromo | CC(Br)C(=O)O | [CH2]C(Br)C(=O)O + [H] | 99.8 |
| dihydroxyboryl | CC(B(O)O)C(=O)O | [CH2]C(B(O)O)C(=O)O + [H] | 100.9 |
| methylsulfonyl | CC(C(=O)O)S(C)(=O)=O | [CH2]C(C(=O)O)S(C)(=O)=O + [H] | 101.0 |
| chloro | CC(Cl)C(=O)O | [CH2]C(Cl)C(=O)O + [H] | 101.8 |
| H | propionic acid, CCC(=O)O | [CH2]CC(=O)O + [H] | 101.9 |
| 2-hydroxyethyl | CC(CCO)C(=O)O | [CH2]C(CCO)C(=O)O + [H] | 102.1 |
| allyl | C=CCC(C)C(=O)O | [CH2]C(CC=C)C(=O)O + [H] | 102.2 |
| hydroxymethyl | CC(CO)C(=O)O | [CH2]C(CO)C(=O)O + [H] | 102.2 |
| vinyl | C=CC(C)C(=O)O | [CH2]C(C=C)C(=O)O + [H] | 102.5 |
| 4-fluorophenyl | CC(C(=O)O)c1ccc(F)cc1 | [CH2]C(C(=O)O)c1ccc(F)cc1 + [H] | 102.5 |
| 4-chlorophenyl | CC(C(=O)O)c1ccc(Cl)cc1 | [CH2]C(C(=O)O)c1ccc(Cl)cc1 + [H] | 102.5 |
| 4-cyanophenyl | CC(C(=O)O)c1ccc(C#N)cc1 | [CH2]C(C(=O)O)c1ccc(C#N)cc1 + [H] | 102.6 |
| 4-pyridyl | CC(C(=O)O)c1ccncc1 | [CH2]C(C(=O)O)c1ccncc1 + [H] | 102.7 |
| carbamoyl | CC(C(N)=O)C(=O)O | [CH2]C(C(N)=O)C(=O)O + [H] | 102.7 |
| methoxycarbonyl | COC(=O)C(C)C(=O)O | [CH2]C(C(=O)O)C(=O)OC + [H] | 102.9 |
| methoxy | COC(C)C(=O)O | [CH2]C(OC)C(=O)O + [H] | 103.1 |
| nitro | CC(C(=O)O)[N+](=O)[O-] | [CH2]C(C(=O)O)[N+](=O)[O-] + [H] | 103.4 |
| fluoro | CC(F)C(=O)O | [CH2]C(F)C(=O)O + [H] | 103.4 |
| cyano | CC(C#N)C(=O)O | [CH2]C(C#N)C(=O)O + [H] | 103.8 |
| carboxymethyl | CC(CC(=O)O)C(=O)O | [CH2]C(CC(=O)O)C(=O)O + [H] | 103.9 |

| substituent | molecule | product | bond dissociation enthalpy (kcal/mol) |
| --- | --- | --- | --- |
| methylthio | CSc1ccc2ccc(-c3ccccc3)nc2c1 | CSc1[c]c2nc(-c3ccccc3)ccc2cc1 + [H] | 114.4 |
| ethyl | CCc1ccc2ccc(-c3ccccc3)nc2c1 | CCc1[c]c2nc(-c3ccccc3)ccc2cc1 + [H] | 114.7 |
| aminomethyl | NCc1ccc2ccc(-c3ccccc3)nc2c1 | NCc1[c]c2nc(-c3ccccc3)ccc2cc1 + [H] | 114.8 |
| vinyl | C=Cc1ccc2ccc(-c3ccccc3)nc2c1 | C=Cc1[c]c2nc(-c3ccccc3)ccc2cc1 + [H] | 114.8 |
| methyl | Cc1ccc2ccc(-c3ccccc3)nc2c1 | Cc1[c]c2nc(-c3ccccc3)ccc2cc1 + [H] | 114.8 |
| H | c1ccc(-c2ccc3ccccc3n2)cc1 | [c]1cccc2ccc(-c3ccccc3)nc12 + [H] | 114.8 |
| hydroxymethyl | OCc1ccc2ccc(-c3ccccc3)nc2c1 | OCc1[c]c2nc(-c3ccccc3)ccc2cc1 + [H] | 114.9 |
| mercapto | Sc1ccc2ccc(-c3ccccc3)nc2c1 | Sc1[c]c2nc(-c3ccccc3)ccc2cc1 + [H] | 115.0 |
| methoxy | COc1ccc2ccc(-c3ccccc3)nc2c1 | COc1[c]c2nc(-c3ccccc3)ccc2cc1 + [H] | 115.2 |
| formyl | O=Cc1ccc2ccc(-c3ccccc3)nc2c1 | O=Cc1[c]c2nc(-c3ccccc3)ccc2cc1 + [H] | 115.6 |
| amino | Nc1ccc2ccc(-c3ccccc3)nc2c1 | Nc1[c]c2nc(-c3ccccc3)ccc2cc1 + [H] | 115.7 |
| hydroxy | Oc1ccc2ccc(-c3ccccc3)nc2c1 | Oc1[c]c2nc(-c3ccccc3)ccc2cc1 + [H] | 115.8 |
| bromo | Brc1ccc2ccc(-c3ccccc3)nc2c1 | Brc1[c]c2nc(-c3ccccc3)ccc2cc1 + [H] | 116.1 |
| ethynyl | C#Cc1ccc2ccc(-c3ccccc3)nc2c1 | C#Cc1[c]c2nc(-c3ccccc3)ccc2cc1 + [H] | 116.2 |
| chloro | Clc1ccc2ccc(-c3ccccc3)nc2c1 | Clc1[c]c2nc(-c3ccccc3)ccc2cc1 + [H] | 116.6 |
| cyano | N#Cc1ccc2ccc(-c3ccccc3)nc2c1 | N#Cc1[c]c2nc(-c3ccccc3)ccc2cc1 + [H] | 116.7 |
| fluoro | Fc1ccc2ccc(-c3ccccc3)nc2c1 | Fc1[c]c2nc(-c3ccccc3)ccc2cc1 + [H] | 117.6 |

### Proton affinity

| substituent | molecule | product | proton affinity (kcal/mol) |
| --- | --- | --- | --- |
| fluoro | Fc1ncccc1Cc1ccccc1 | Fc1[nH+]cccc1Cc1ccccc1 | 216.8 |
| sulfooxy | O=S(=O)(O)Oc1ncccc1Cc1ccccc1 | O=S(=O)(O)Oc1[nH+]cccc1Cc1ccccc1 | 218.5 |
| azido | [N-]=[N+]=Nc1ncccc1Cc1ccccc1 | [N-]=[N+]=Nc1[nH+]cccc1Cc1ccccc1 | 218.7 |
| trifluoromethyl | FC(F)(F)c1ncccc1Cc1ccccc1 | FC(F)(F)c1[nH+]cccc1Cc1ccccc1 | 219.2 |
| hydroxy | Oc1ncccc1Cc1ccccc1 | Oc1[nH+]cccc1Cc1ccccc1 | 227.4 |
| methylthio | CSc1ncccc1Cc1ccccc1 | CSc1[nH+]cccc1Cc1ccccc1 | 227.9 |
| H | 3-benzylpyridine, c1ccc(Cc2cccnc2)cc1 | c1ccc(Cc2ccc[nH+]c2)cc1 | 228.3 |
| fluoromethyl | FCc1ncccc1Cc1ccccc1 | FCc1[nH+]cccc1Cc1ccccc1 | 228.7 |
| carboxymethyl | O=C(O)Cc1ncccc1Cc1ccccc1 | O=C(O)Cc1[nH+]cccc1Cc1ccccc1 | 233.6 |
| tert-butyl | CC(C)(C)c1ncccc1Cc1ccccc1 | CC(C)(C)c1[nH+]cccc1Cc1ccccc1 | 234.5 |